Geometry, calculated (gas phase, Å, at the energy minimum):

24
C11H12O
C -0.398 0.979 -0.889
H -1.254 -1.415 -3.176
H -0.635 2.038 -0.806
C -1.417 -1.165 -0.935
H 1.246 -0.317 -0.362
H -0.233 0.979 -3.173
C -1.206 -0.439 1.291
C -0.573 0.442 -2.298
C -1.390 0.085 -0.100
H 2.347 -0.146 1.986
C -1.373 -2.256 -0.139
C 2.537 0.877 1.658
C -1.266 -1.791 1.248
H 2.753 1.503 2.518
O 0.611 2.253 1.402
H -1.332 -3.289 -0.449
H -2.375 0.564 -0.151
C 1.031 0.754 -0.410
H -1.180 0.172 2.180
C 1.317 1.385 0.937
H 1.751 1.178 -1.118
H 3.395 0.847 0.985
C -1.116 -0.792 -2.306
H -1.240 -2.445 2.107

Structure: CC(=O)C[C@H]1C=CC2=CC=C[C@H]21

24
C11H12O
H -0.071 1.639 3.845
H -0.704 -1.265 -1.470
C -1.330 2.263 -0.649
C 0.137 0.405 2.078
H 1.281 0.852 -0.519
H 1.395 -3.288 -2.249
C -1.066 2.383 1.959
C 1.096 -3.303 -1.201
H 0.710 -0.433 2.438
C 0.308 -0.868 -1.344
H -0.464 1.605 -2.514
H -1.253 -0.276 0.655
H 1.753 -3.958 -0.638
C -0.549 1.503 -1.440
H 0.074 -3.682 -1.165
O 1.820 -1.635 0.336
H 0.713 -0.770 -2.357
C 1.144 -1.909 -0.631
H -1.939 3.091 -0.978
C -0.469 0.495 0.710
H -1.414 3.358 2.263
C 0.261 0.485 -0.655
C -1.145 1.838 0.726
C -0.286 1.467 2.801

Structure: CC(=O)C[C@H]1C=CC2=CC=C[C@@H]21